**Conformers, computed (gas phase, atoms numbered as in the SMILES, hydrogens last, ±0.4 kJ/mol)**

**C=CC(=S)CCC(C)=O**

conformer: shape | energy above the lowest (kJ/mol)
1: C1-C2-C3-S4 164°; C2-C3-C5-C6 138°; C3-C5-C6-C7 -69°; C5-C6-C7-C8 168° | 0.0
2: C1-C2-C3-S4 178°; C2-C3-C5-C6 -84°; C3-C5-C6-C7 174°; C5-C6-C7-C8 170° | 0.6
3: C1-C2-C3-S4 -18°; C2-C3-C5-C6 132°; C3-C5-C6-C7 -64°; C5-C6-C7-C8 171° | 3.1
4: C1-C2-C3-S4 178°; C2-C3-C5-C6 -130°; C3-C5-C6-C7 -179°; C5-C6-C7-C8 176° | 3.9

**C[Si](C)(C)/C(C[N+](=O)[O-])=N/O**

1: C1-Si2-C5-C6 43°; Si2-C5-C6-N7 -3°; C5-C6-N7-O8 -109°; C5-N10-O11-H23 -180° | 0.0
2: C1-Si2-C5-C6 178°; Si2-C5-C6-N7 -110°; C5-C6-N7-O8 -149°; C5-N10-O11-H23 -178° | 4.9
3: C1-Si2-C5-C6 -86°; Si2-C5-C6-N7 106°; C5-C6-N7-O8 148°; C5-N10-O11-H23 179° | 6.3
4: C1-Si2-C5-C6 153°; Si2-C5-C6-N7 69°; C5-C6-N7-O8 -76°; C5-N10-O11-H23 -180° | 6.5